Geometry and vibrations, computed (isolated molecules, Å, at the energy minimum):

C1CC[C@@H]2CCC[C@@H]3CCNC[C@@]23CC1, C14H25N:

Harmonic vibrations (cm^-1): 121, 128, 155, 172, 192, 208, 265, 277, 310, 335, 344, 351, 394, 403, 421, 438, 474, 510, 531, 558, 588, 620, 694, 759, 784, 788, 825, 839, 852, 875, 894, 908, 926, 942, 949, 958, 988, 1005, 1017, 1027, 1045, 1051, 1078, 1106, 1108, 1122, 1132, 1152, 1160, 1174, 1180, 1192, 1214, 1228, 1243, 1251, 1258, 1285, 1290, 1298, 1318, 1330, 1334, 1349, 1354, 1372, 1374, 1376, 1378, 1384, 1389, 1391, 1397, 1401, 1405, 1408, 1415, 1479, 1480, 1489, 1492, 1494, 1495, 1497, 1501, 1502, 1506, 1516, 1519, 2958, 2974, 3010, 3016, 3019, 3019, 3019, 3022, 3023, 3027, 3030, 3032, 3049, 3053, 3058, 3060, 3065, 3065, 3071, 3075, 3077, 3087, 3093, 3110, 3515
Zero-point energy: 236.3 kcal/mol
Entropy at 298.15 K (vibrations below 60 cm^-1 counted as 60): 453.3 J/(mol K)
Rotational constants (GHz): 0.798, 0.622, 0.434

40
C1CC[C@@H]2CCC[C@@H]3CCNC[C@@]23CC1 C14H25N
C -0.9677 0.6893 -2.7646
C -1.0500 -0.8275 -2.6163
C 0.1923 -1.4447 -1.9706
C 0.3209 -1.3374 -0.4474
C -0.6999 -2.2491 0.2435
C -0.5300 -2.2812 1.7584
C -0.5026 -0.8766 2.3477
C 0.5599 -0.0327 1.6560
C 0.7775 1.3163 2.3339
C 1.8859 2.0940 1.6335
N 1.6937 2.2130 0.1933
C 1.4793 0.9146 -0.4360
C 0.3048 0.0979 0.1311
C -1.0402 0.8022 -0.1411
C -1.2289 1.5076 -1.4888
H -1.6791 1.0123 -3.5266
H 0.0204 0.9278 -3.1655
H -1.9545 -1.1124 -2.0728
H -1.1530 -1.2574 -3.6145
H 0.2207 -2.5103 -2.2143
H 1.0733 -1.0060 -2.4470
H 1.3114 -1.7424 -0.1984
H -0.5905 -3.2581 -0.1611
H -1.7171 -1.9349 -0.0008
H 0.4159 -2.7766 1.9979
H -1.3224 -2.8770 2.2143
H -1.4820 -0.4005 2.2447
H -0.2885 -0.9210 3.4182
H 1.5095 -0.5808 1.7474
H 1.0409 1.1522 3.3824
H -0.1453 1.9026 2.3334
H 2.8376 1.5774 1.7907
H 1.9909 3.0941 2.0536
H 0.9005 2.8145 0.0086
H 1.3654 1.0758 -1.5062
H 2.3977 0.3325 -0.3000
H -1.8479 0.0807 -0.0182
H -1.2175 1.5536 0.6308
H -0.6178 2.4125 -1.5246
H -2.2638 1.8558 -1.5048

C1CC[C@@H]2CCC[C@@H]3CCNC[C@]23CC1, C14H25N:

Harmonic vibrations (cm^-1): 94, 110, 140, 157, 192, 199, 258, 274, 306, 335, 338, 362, 390, 401, 435, 454, 477, 489, 518, 569, 573, 604, 695, 765, 793, 801, 820, 841, 854, 890, 899, 901, 922, 942, 964, 971, 988, 999, 1016, 1036, 1051, 1062, 1086, 1098, 1108, 1114, 1117, 1149, 1161, 1165, 1180, 1207, 1217, 1230, 1243, 1252, 1269, 1276, 1290, 1313, 1323, 1324, 1340, 1350, 1355, 1374, 1377, 1380, 1381, 1391, 1392, 1398, 1399, 1400, 1406, 1407, 1419, 1480, 1484, 1487, 1489, 1491, 1496, 1499, 1500, 1504, 1505, 1509, 1517, 2984, 2986, 3009, 3011, 3013, 3016, 3018, 3019, 3021, 3026, 3028, 3030, 3035, 3049, 3057, 3062, 3064, 3066, 3067, 3073, 3075, 3081, 3090, 3102, 3504
Zero-point energy: 236.2 kcal/mol
Entropy at 298.15 K (vibrations below 60 cm^-1 counted as 60): 458.7 J/(mol K)
Rotational constants (GHz): 0.841, 0.577, 0.429

40
C1CC[C@@H]2CCC[C@@H]3CCNC[C@]23CC1 C14H25N
C 2.9115 1.2951 0.1761
C 2.4096 1.0241 1.5871
C 0.9118 1.2489 1.8339
C -0.1143 1.1627 0.6856
C -1.4821 1.3356 1.3590
C -2.6434 1.2949 0.3865
C -2.6217 -0.0351 -0.3408
C -1.3169 -0.2179 -1.1137
C -1.3480 -1.5536 -1.8723
C -1.0770 -2.7406 -0.9533
N 0.1515 -2.6058 -0.1793
C 0.1704 -1.3592 0.5775
C -0.0246 -0.0755 -0.2487
C 1.1180 0.1305 -1.2663
C 2.5654 0.1692 -0.7906
H 2.5176 2.2444 -0.1995
H 3.9975 1.4028 0.2097
H 2.9574 1.6517 2.2924
H 2.6799 -0.0044 1.8390
H 0.7838 2.2501 2.2529
H 0.5905 0.5652 2.6242
H 0.0284 2.0370 0.0379
H -1.4730 2.2756 1.9152
H -1.6195 0.5425 2.1014
H -3.5883 1.4349 0.9144
H -2.5544 2.1110 -0.3372
H -2.7552 -0.8412 0.3862
H -3.4529 -0.1092 -1.0456
H -1.2858 0.5908 -1.8547
H -2.3267 -1.6671 -2.3464
H -0.6139 -1.5597 -2.6796
H -1.8970 -2.8601 -0.2408
H -1.0246 -3.6641 -1.5304
H 0.9482 -2.6333 -0.8047
H 1.1100 -1.3143 1.1263
H -0.6234 -1.4269 1.3272
H 0.9076 1.0705 -1.7878
H 1.0531 -0.6470 -2.0285
H 2.8418 -0.7844 -0.3293
H 3.1888 0.2620 -1.6830

C1CC[C@@H]2CCC[C@H]3CCNC[C@]23CC1, C14H25N:

Harmonic vibrations (cm^-1): 92, 118, 151, 186, 197, 211, 222, 284, 307, 331, 339, 353, 378, 420, 433, 448, 482, 516, 533, 560, 582, 583, 686, 766, 781, 796, 801, 848, 877, 892, 901, 909, 923, 943, 953, 967, 991, 1019, 1034, 1042, 1061, 1079, 1090, 1100, 1117, 1124, 1128, 1147, 1166, 1174, 1189, 1195, 1206, 1215, 1241, 1257, 1258, 1275, 1284, 1298, 1308, 1322, 1324, 1341, 1354, 1358, 1365, 1374, 1375, 1381, 1387, 1391, 1401, 1404, 1411, 1421, 1428, 1482, 1487, 1489, 1492, 1493, 1498, 1500, 1508, 1509, 1515, 1517, 1520, 2922, 2924, 2979, 3000, 3018, 3020, 3021, 3023, 3029, 3032, 3034, 3038, 3044, 3052, 3061, 3062, 3065, 3071, 3075, 3076, 3088, 3092, 3114, 3118, 3538
Zero-point energy: 236.3 kcal/mol
Entropy at 298.15 K (vibrations below 60 cm^-1 counted as 60): 456.4 J/(mol K)
Rotational constants (GHz): 0.789, 0.605, 0.444

40
C1CC[C@@H]2CCC[C@H]3CCNC[C@]23CC1 C14H25N
C 0.9116 -1.6721 -2.3800
C 2.1483 -0.9155 -1.8963
C 1.9038 0.5095 -1.3676
C 0.4824 0.8352 -0.9110
C 0.3480 2.3166 -0.5633
C -1.1285 2.7191 -0.4482
C -1.9683 1.6341 0.2581
C -1.0498 0.7608 1.0966
C -1.7160 -0.0836 2.1742
C -0.6320 -0.7361 3.0234
N 0.2979 -1.4737 2.1751
C 0.9544 -0.6246 1.1827
C -0.0982 -0.0824 0.2073
C -0.8374 -1.2464 -0.4755
C 0.0332 -2.2305 -1.2586
H 0.3173 -1.0473 -3.0529
H 1.2556 -2.5174 -2.9799
H 2.6312 -1.5272 -1.1312
H 2.8664 -0.8545 -2.7161
H 2.1396 1.2189 -2.1647
H 2.6071 0.7285 -0.5598
H -0.1662 0.6878 -1.7815
H 0.8833 2.5325 0.3646
H 0.8305 2.9165 -1.3375
H -1.5263 2.9025 -1.4478
H -1.2062 3.6619 0.0954
H -2.7290 2.0955 0.8905
H -2.5033 1.0228 -0.4711
H -0.4021 1.4522 1.6511
H -2.3305 0.5582 2.8099
H -2.3741 -0.8401 1.7460
H -0.1214 0.0595 3.5902
H -1.0659 -1.4294 3.7440
H 0.9960 -1.9246 2.7498
H 1.4744 0.2306 1.6457
H 1.7045 -1.2272 0.6763
H -1.3749 -1.8315 0.2673
H -1.5845 -0.8244 -1.1543
H -0.6411 -2.9736 -1.6911
H 0.6701 -2.7801 -0.5598

C1CC[C@@H]2CCC[C@@H]3CCO[C@@]23CC1, C13H22O:

Harmonic vibrations (cm^-1): 84, 127, 141, 174, 202, 245, 270, 298, 318, 338, 367, 393, 427, 441, 487, 497, 531, 557, 595, 669, 728, 784, 823, 836, 844, 860, 880, 894, 910, 940, 960, 975, 975, 979, 1004, 1034, 1040, 1060, 1079, 1090, 1107, 1115, 1138, 1154, 1166, 1186, 1191, 1211, 1224, 1241, 1252, 1264, 1269, 1294, 1300, 1304, 1318, 1330, 1348, 1367, 1370, 1380, 1381, 1382, 1390, 1395, 1399, 1405, 1414, 1421, 1482, 1483, 1490, 1493, 1495, 1496, 1505, 1507, 1513, 1534, 3000, 3004, 3006, 3017, 3023, 3024, 3025, 3029, 3031, 3034, 3041, 3057, 3062, 3064, 3067, 3073, 3075, 3082, 3091, 3094, 3095, 3117
Zero-point energy: 209.7 kcal/mol
Entropy at 298.15 K (vibrations below 60 cm^-1 counted as 60): 439.5 J/(mol K)
Rotational constants (GHz): 0.975, 0.711, 0.517

36
C1CC[C@@H]2CCC[C@@H]3CCO[C@@]23CC1 C13H22O
C -0.1802 -2.2924 1.8402
C -1.2557 -2.3693 0.7572
C -0.7116 -2.1096 -0.6475
C -0.4764 -0.6513 -1.0797
C 0.7178 -0.6208 -2.0544
C 1.1202 0.7584 -2.5748
C 1.3084 1.7621 -1.4350
C 0.0329 1.7350 -0.6224
C -0.2056 2.6974 0.5323
C -1.3099 1.9600 1.3188
O -1.4648 0.6653 0.7223
C -0.2446 0.3745 0.0259
C 0.8387 -0.0623 1.0312
C 0.3011 -0.8908 2.1971
H -0.5584 -2.7604 2.7519
H 0.6753 -2.8956 1.5177
H -2.0735 -1.6857 0.9869
H -1.6687 -3.3803 0.7685
H -1.3837 -2.5592 -1.3814
H 0.2315 -2.6589 -0.7393
H -1.3679 -0.2979 -1.6075
H 1.5788 -1.0675 -1.5485
H 0.4898 -1.2824 -2.8932
H 0.3412 1.1387 -3.2413
H 2.0299 0.6689 -3.1704
H 1.5006 2.7602 -1.8326
H 2.1682 1.4896 -0.8167
H -0.7971 1.8758 -1.3242
H -0.5299 3.6787 0.1914
H 0.6905 2.8334 1.1370
H -1.0464 1.8529 2.3742
H -2.2748 2.4584 1.2533
H 1.6179 -0.6235 0.5106
H 1.3317 0.8223 1.4402
H -0.5181 -0.3460 2.6675
H 1.0929 -0.9777 2.9448